## Electron affinities of radicals (calculated, isolated molecules, 298.15 K, ±2 kJ/mol)

| radical | anion | electron affinity (kJ/mol) |
| --- | --- | --- |
| C1CC2CSCC2C[N]1 | C1CC2CSCC2C[N-]1 | 108.9 |
| CC(C)(C)COB([O])O | CC(C)(C)COB([O-])O | 321.4 |
| CSC=C(C)[CH]C(C)=O | CSC=C(C)[CH-]C(C)=O | 185.0 |
| [CH2]C(=O)CC(C)=CSC | [CH2-]C(=O)CC(C)=CSC | 194.4 |
| [NH]Cc1cc(N)[nH]n1 | [NH-]Cc1cc(N)[nH]n1 | 77.7 |
| [NH]c1cc(CN)n[nH]1 | [NH-]c1cc(CN)n[nH]1 | 164.0 |
| NCC1=N[N]C(N)=C1 | NCc1cc(N)[n-]n1 | 221.5 |
| [NH]CCCC1CC1 | [NH-]CCCC1CC1 | 78.3 |